## Bond lengths and angles (calculated, isolated molecules, atoms numbered as in the SMILES, hydrogens last)

### OCCc1cnccc1O

bond	length (Å)
O1-C2	1.431
C2-C3	1.517
C3-C4	1.506
C4:C5	1.394
C5:N6	1.332
N6:C7	1.337
C7:C8	1.384
C8:C9	1.392
C9-O10	1.348
C9:C4	1.401

angle	value (degrees)
O1-C2-C3	107.8
C2-C3-C4	115.4
C3-C4-C5	119.7
C3-C4-C9	123.6
C5-C4-C9	116.7
C4-C5-N6	125.8
C5-N6-C7	116.0
N6-C7-C8	123.9
C7-C8-C9	119.0
C8-C9-O10	118.0
C8-C9-C4	118.6
O10-C9-C4	123.4

### OCCc1cnccn1

bond	length (Å)
O1-C2	1.411
C2-C3	1.523
C3-C4	1.503
C4:C5	1.398
C5:N6	1.329
N6:C7	1.335
C7:C8	1.386
C8:N9	1.335
N9:C4	1.337

angle	value (degrees)
O1-C2-C3	112.5
C2-C3-C4	113.4
C3-C4-C5	121.4
C3-C4-N9	118.4
C5-C4-N9	120.2
C4-C5-N6	123.0
C5-N6-C7	116.0
N6-C7-C8	121.7
C7-C8-N9	122.0
C8-N9-C4	117.0

### OCCc1cnncn1

bond	length (Å)
O1-C2	1.410
C2-C3	1.524
C3-C4	1.499
C4:C5	1.403
C5:N6	1.322
N6:N7	1.337
N7:C8	1.324
C8:N9	1.340
N9:C4	1.327

angle	value (degrees)
O1-C2-C3	112.5
C2-C3-C4	113.3
C3-C4-C5	122.0
C3-C4-N9	119.3
C5-C4-N9	118.7
C4-C5-N6	122.7
C5-N6-N7	118.3
N6-N7-C8	117.6
N7-C8-N9	127.2
C8-N9-C4	115.5

### OCCc1cnno1

bond	length (Å)
O1-C2	1.413
C2-C3	1.528
C3-C4	1.484
C4:C5	1.356
C5:N6	1.377
N6:N7	1.252
N7:O8	1.438
O8:C4	1.336

angle	value (degrees)
O1-C2-C3	112.1
C2-C3-C4	111.5
C3-C4-C5	133.8
C3-C4-O8	118.1
C5-C4-O8	108.1
C4-C5-N6	107.2
C5-N6-N7	110.6
N6-N7-O8	107.9
N7-O8-C4	106.3